Calculated conformers (isolated molecules, atoms numbered as in the SMILES, hydrogens last, ±0.004 eV)

C=CC(CB(O)O)(OC)OC:

| conformer | shape | energy above the lowest (eV) |
| --- | --- | --- |
| 1 | C1-C2-C3-C4 116°; C2-C3-C4-B5 60°; C3-C4-B5-O6 36°; C4-B5-O6-H17 -1°; C4-B5-O7-H18 -177°; hydrogen bond O6-H···O8 1.93 Å | 0.000 |
| 2 | C1-C2-C3-C4 -114°; C2-C3-C4-B5 -162°; C3-C4-B5-O6 -148°; C4-B5-O6-H17 -176°; C4-B5-O7-H18 -5°; hydrogen bond O7-H···O8 1.89 Å | 0.017 |
| 3 | C1-C2-C3-C4 68°; C2-C3-C4-B5 62°; C3-C4-B5-O6 117°; C4-B5-O6-H17 180°; C4-B5-O7-H18 3° | 0.153 |
| 4 | C1-C2-C3-C4 -137°; C2-C3-C4-B5 -65°; C3-C4-B5-O6 -30°; C4-B5-O6-H17 -1°; C4-B5-O7-H18 -2°; hydrogen bond O6-H···O8 1.89 Å | 0.233 |
| 5 | C1-C2-C3-C4 140°; C2-C3-C4-B5 76°; C3-C4-B5-O6 119°; C4-B5-O6-H17 179°; C4-B5-O7-H18 178° | 0.414 |

CO[C@@]1(O[C@@H]2CCC[C@@H](C(F)F)C2)CSc2nscc21:

| conformer | shape | energy above the lowest (eV) |
| --- | --- | --- |
| 1 | C1-O2-C3-O4 -59°; O2-C3-O4-C5 -80°; C3-O4-C5-C6 -169°; C8-C9-C10-F11 -61°; O4 on C5 equatorial; C10 on C9 axial | 0.000 |
| 2 | C1-O2-C3-O4 -66°; O2-C3-O4-C5 -59°; C3-O4-C5-C6 -118°; C8-C9-C10-F11 -177°; O4 on C5 axial; C10 on C9 equatorial | 0.042 |
| 3 | C1-O2-C3-O4 69°; O2-C3-O4-C5 60°; C3-O4-C5-C6 -120°; C8-C9-C10-F11 -180°; O4 on C5 equatorial; C10 on C9 axial | 0.045 |
| 4 | C1-O2-C3-O4 -68°; O2-C3-O4-C5 -58°; C3-O4-C5-C6 -123°; C8-C9-C10-F11 -60°; O4 on C5 axial; C10 on C9 equatorial | 0.046 |
| 5 | C1-O2-C3-O4 176°; O2-C3-O4-C5 57°; C3-O4-C5-C6 -108°; C8-C9-C10-F11 -61°; O4 on C5 axial; C10 on C9 equatorial | 0.065 |

CO[C@@]1(O[C@@H]2CCC[C@H](C(F)F)C2)CSc2nscc21:

| conformer | shape | energy above the lowest (eV) |
| --- | --- | --- |
| 1 | C1-O2-C3-O4 -62°; O2-C3-O4-C5 -69°; C3-O4-C5-C6 -107°; C8-C9-C10-F11 60°; O4 on C5 equatorial; C10 on C9 equatorial | 0.000 |
| 2 | C1-O2-C3-O4 -59°; O2-C3-O4-C5 -81°; C3-O4-C5-C6 -169°; C8-C9-C10-F11 59°; O4 on C5 equatorial; C10 on C9 equatorial | 0.037 |
| 3 | C1-O2-C3-O4 70°; O2-C3-O4-C5 61°; C3-O4-C5-C6 -105°; C8-C9-C10-F11 59°; O4 on C5 equatorial; C10 on C9 equatorial | 0.061 |
| 4 | C1-O2-C3-O4 70°; O2-C3-O4-C5 59°; C3-O4-C5-C6 -123°; C8-C9-C10-F11 176°; O4 on C5 equatorial; C10 on C9 equatorial | 0.061 |
| 5 | C1-O2-C3-O4 65°; O2-C3-O4-C5 61°; C3-O4-C5-C6 -126°; C8-C9-C10-F11 176°; O4 on C5 equatorial; C10 on C9 equatorial | 0.131 |

CO[C@@]1(O[C@H]2CCC[C@H](C(F)F)C2)CSc2nscc21:

| conformer | shape | energy above the lowest (eV) |
| --- | --- | --- |
| 1 | C1-O2-C3-O4 -61°; O2-C3-O4-C5 -69°; C3-O4-C5-C6 135°; C8-C9-C10-F11 -60°; O4 on C5 axial; C10 on C9 equatorial | 0.000 |
| 2 | C1-O2-C3-O4 65°; O2-C3-O4-C5 62°; C3-O4-C5-C6 114°; C8-C9-C10-F11 61°; O4 on C5 axial; C10 on C9 equatorial | 0.106 |
| 3 | C1-O2-C3-O4 -180°; O2-C3-O4-C5 -56°; C3-O4-C5-C6 114°; C8-C9-C10-F11 60°; O4 on C5 axial; C10 on C9 equatorial | 0.153 |
| 4 | C1-O2-C3-O4 62°; O2-C3-O4-C5 176°; C3-O4-C5-C6 114°; C8-C9-C10-F11 61°; O4 on C5 axial; C10 on C9 equatorial | 0.175 |
| 5 | C1-O2-C3-O4 176°; O2-C3-O4-C5 56°; C3-O4-C5-C6 132°; C8-C9-C10-F11 59°; O4 on C5 equatorial; C10 on C9 axial | 0.226 |

C=C(C)COC(=O)O:

| conformer | shape | energy above the lowest (eV) |
| --- | --- | --- |
| 1 | C1-C2-C4-O5 -124°; C2-C4-O5-C6 -177°; C4-O5-C6-O7 0°; O5-C6-O8-H16 180° | 0.000 |
| 2 | C1-C2-C4-O5 -118°; C2-C4-O5-C6 87°; C4-O5-C6-O7 5°; O5-C6-O8-H16 -179° | 0.004 |
| 3 | C1-C2-C4-O5 0°; C2-C4-O5-C6 180°; C4-O5-C6-O7 0°; O5-C6-O8-H16 -180° | 0.009 |
| 4 | C1-C2-C4-O5 121°; C2-C4-O5-C6 176°; C4-O5-C6-O7 -1°; O5-C6-O8-H16 -1° | 0.062 |
| 5 | C1-C2-C4-O5 0°; C2-C4-O5-C6 180°; C4-O5-C6-O7 0°; O5-C6-O8-H16 0° | 0.075 |

CC(=O)O/C=C(/C)C1CC1:

| conformer | shape | energy above the lowest (eV) |
| --- | --- | --- |
| 1 | C1-C2-O4-C5 -178°; C2-O4-C5-C6 -179°; C5-C6-C8-C9 43° | 0.000 |
| 2 | C1-C2-O4-C5 -180°; C2-O4-C5-C6 179°; C5-C6-C8-C9 -36° | 0.011 |
| 3 | C1-C2-O4-C5 13°; C2-O4-C5-C6 70°; C5-C6-C8-C9 34° | 0.237 |
| 4 | C1-C2-O4-C5 -5°; C2-O4-C5-C6 135°; C5-C6-C8-C9 -115° | 0.270 |